Computed proton affinities (isolated molecules, 298.15 K, machine-learned potential, ±0.5 kcal/mol):

C=CC(Cl)NC(=O)c1ccccc1

| ion formed | atom | proton affinity (kcal/mol) |
| --- | --- | --- |
| C=CC(Cl)NC(=[OH+])c1ccccc1 | O | 212.1 |

CC(=O)NCOC(=O)NCC#N

| ion formed | atom | proton affinity (kcal/mol) |
| --- | --- | --- |
| CC(=[OH+])NCOC(=O)NCC#N | O | 216.1 |

CC(C)c1cnc(F)nc1

| ion formed | atom | proton affinity (kcal/mol) |
| --- | --- | --- |
| CC(C)c1cnc(F)[nH+]c1 | N | 208.8 |

3-trifluoromethoxypyridine, FC(F)(F)Oc1cccnc1

| ion formed | atom | proton affinity (kcal/mol) |
| --- | --- | --- |
| FC(F)(F)Oc1ccc[nH+]c1 | N | 215.9 |
| FC(F)(F)[OH+]c1cccnc1 | O | 159.2 |

CN(C)CC#CCc1ccccc1

| ion formed | atom | proton affinity (kcal/mol) |
| --- | --- | --- |
| C[NH+](C)CC#CCc1ccccc1 | N | 230.9 |

CC(=O)NC(N)Cc1ccc(C#N)cc1

| ion formed | atom | proton affinity (kcal/mol) |
| --- | --- | --- |
| CC(=O)NC([NH3+])Cc1ccc(C#N)cc1 | N | 221.4 |
| CC(=[OH+])NC(N)Cc1ccc(C#N)cc1 | O | 220.7 |
| CC(=O)NC(N)Cc1ccc(C#[NH+])cc1 | N | 200.0 |

C=CCCOOC(C)=O

| ion formed | atom | proton affinity (kcal/mol) |
| --- | --- | --- |
| C=CCCOOC(C)=[OH+] | O | 202.7 |
| C=CCC[OH+]OC(C)=O | O | 191.5 |

Cc1ncnc(Cl)n1

| ion formed | atom | proton affinity (kcal/mol) |
| --- | --- | --- |
| Cc1nc(Cl)nc[nH+]1 | N | 204.9 |
| Cc1ncnc(Cl)[nH+]1 | N | 203.2 |
| Cc1nc[nH+]c(Cl)n1 | N | 203.2 |

C=Cc1ccnc(C2CC2)c1

| ion formed | atom | proton affinity (kcal/mol) |
| --- | --- | --- |
| C=Cc1cc[nH+]c(C2CC2)c1 | N | 230.2 |

CC(=O)OC(C(=O)O)C(=O)O

| ion formed | atom | proton affinity (kcal/mol) |
| --- | --- | --- |
| CC(=O)OC(C(=O)O)C(O)=[OH+] | O | 201.1 |
| CC(=[OH+])OC(C(=O)O)C(=O)O | O | 198.1 |

O=CCC=CO

| ion formed | atom | proton affinity (kcal/mol) |
| --- | --- | --- |
| OC=CCC=[OH+] | O | 198.5 |